**Dissociation curves (computed, isolated molecules, molecules kept rigid in the shapes that they have in contact, zero with the same shapes far apart, ±0.004 eV)**

**C=CC[N+](=O)[O-] and Br (hydrogen bromide), O···Br**

distance (Å): energy (eV)
- 3.09: -0.084
- 3.29: -0.159
- 3.49: -0.176
- 3.69: -0.166
- 3.89: -0.147
- 4.19: -0.116
- 4.49: -0.089
- 4.99: -0.059
- 5.49: -0.040
- 6.49: -0.020
- 7.49: -0.011
- 9.49: -0.005

**[F-] (fluoride) and CF (fluoromethane), F···C**

- 2.17: -0.435
- 2.37: -0.604
- 2.57: -0.642
- 2.77: -0.620
- 2.97: -0.573
- 3.27: -0.493
- 3.57: -0.420
- 4.07: -0.325
- 4.57: -0.257
- 5.57: -0.171
- 6.57: -0.117
- 8.57: -0.069